# Calculated conformers of COC(=O)[C@@H]1CO[C@H](OC)C1 (gas phase, atoms numbered as in the SMILES, hydrogens last, ±0.004 eV)

conformer: shape, energy above the lowest (eV)
- 1: C1-O2-C3-O4 3°; O2-C3-C5-C6 163°; O7-C8-O9-C10 61°, 0.000
- 2: C1-O2-C3-O4 0°; O2-C3-C5-C6 -64°; O7-C8-O9-C10 66°, 0.020
- 3: C1-O2-C3-O4 -1°; O2-C3-C5-C6 -61°; O7-C8-O9-C10 64°, 0.020
- 4: C1-O2-C3-O4 0°; O2-C3-C5-C6 174°; O7-C8-O9-C10 65°, 0.033
- 5: C1-O2-C3-O4 -1°; O2-C3-C5-C6 53°; O7-C8-O9-C10 66°, 0.052